Calculated isomers of C9H12F2O3 (gas phase, 298.15 K, ±0.2 kcal/mol)

{"isomer": "C=C[C@H](OC/C=C/CC(=O)O)C(F)F", "delta_h_relative_to_the_lowest_isomer_listed_kcal_per_mol": 0.0}
{"isomer": "C=C[C@H](OC/C=C\\CC(=O)O)C(F)F", "delta_h_relative_to_the_lowest_isomer_listed_kcal_per_mol": 1.0}